## Computed bond lengths and angles (gas phase, atoms numbered as in the SMILES, hydrogens last)

### CO[C@@H](Cc1ccccc1)C(=O)O

bond: length (Å)
C1-O2: 1.414
O2-C3: 1.415
C3-C4: 1.532
C4-C5: 1.504
C5:C6: 1.395
C6:C7: 1.391
C7:C8: 1.390
C8:C9: 1.391
C9:C10: 1.390
C3-C11: 1.527
C11=O12: 1.200
C11-O13: 1.334
C10:C5: 1.395

angle: value (degrees)
C1-O2-C3: 113.8
O2-C3-C4: 113.3
O2-C3-C11: 107.8
C4-C3-C11: 110.3
C3-C4-C5: 112.8
C4-C5-C6: 120.6
C4-C5-C10: 120.6
C6-C5-C10: 118.8
C5-C6-C7: 120.5
C6-C7-C8: 120.2
C7-C8-C9: 119.7
C8-C9-C10: 120.0
C9-C10-C5: 120.8
C3-C11-O12: 121.8

### COC[C@@H](C(=O)O)C(=O)OC

bond: length (Å)
C1-O2: 1.410
O2-C3: 1.408
C3-C4: 1.516
C4-C5: 1.515
C5=O6: 1.202
C5-O7: 1.341
C4-C8: 1.515
C8=O9: 1.202
C8-O10: 1.337
O10-C11: 1.434

angle: value (degrees)
C1-O2-C3: 111.3
O2-C3-C4: 106.9
C3-C4-C5: 109.6
C3-C4-C8: 110.4
C5-C4-C8: 109.8
C4-C5-O6: 123.9
C4-C5-O7: 112.5
O6-C5-O7: 123.6
C4-C8-O9: 124.7
C4-C8-O10: 111.0
O9-C8-O10: 124.3
C8-O10-C11: 114.5

### COC[C@@H](C(=O)O)[S@](C)=O

bond: length (Å)
C1-O2: 1.413
O2-C3: 1.407
C3-C4: 1.513
C4-C5: 1.530
C5=O6: 1.200
C5-O7: 1.332
C4-S8: 1.826
S8-C9: 1.790
S8=O10: 1.502

angle: value (degrees)
C1-O2-C3: 111.4
O2-C3-C4: 109.8
C3-C4-C5: 113.4
C3-C4-S8: 113.9
C5-C4-S8: 112.9
C4-C5-O6: 122.0
C4-C5-O7: 115.5
O6-C5-O7: 122.5
C4-S8-C9: 101.0
C4-S8-O10: 103.2
C9-S8-O10: 105.6

### COC[C@@H](CC#N)C(=O)O

bond: length (Å)
C1-O2: 1.412
O2-C3: 1.408
C3-C4: 1.520
C4-C5: 1.530
C5-C6: 1.462
C6#N7: 1.156
C4-C8: 1.512
C8=O9: 1.201
C8-O10: 1.346

angle: value (degrees)
C1-O2-C3: 111.6
O2-C3-C4: 107.4
C3-C4-C5: 112.3
C3-C4-C8: 110.7
C5-C4-C8: 108.9
C4-C5-C6: 110.9
C5-C6-N7: 178.0
C4-C8-O9: 125.3
C4-C8-O10: 111.7
O9-C8-O10: 123.1

### COC[C@@H](CNC(C)=O)C(=O)O

bond: length (Å)
C1-O2: 1.416
O2-C3: 1.423
C3-C4: 1.523
C4-C5: 1.526
C5-N6: 1.446
N6-C7: 1.355
C7-C8: 1.508
C7=O9: 1.222
C4-C10: 1.527
C10=O11: 1.205
C10-O12: 1.335

angle: value (degrees)
C1-O2-C3: 111.8
O2-C3-C4: 108.0
C3-C4-C5: 112.1
C3-C4-C10: 113.0
C5-C4-C10: 109.8
C4-C5-N6: 113.2
C5-N6-C7: 122.0
N6-C7-C8: 115.7
N6-C7-O9: 122.3
C8-C7-O9: 122.0
C4-C10-O11: 122.8
C4-C10-O12: 116.1
O11-C10-O12: 121.1

### COCC(COC)C(=O)O

bond: length (Å)
C1-O2: 1.408
O2-C3: 1.410
C3-C4: 1.519
C4-C5: 1.517
C5-O6: 1.411
O6-C7: 1.409
C4-C8: 1.508
C8=O9: 1.203
C8-O10: 1.349

angle: value (degrees)
C1-O2-C3: 111.6
O2-C3-C4: 107.7
C3-C4-C5: 112.3
C3-C4-C8: 110.6
C5-C4-C8: 110.0
C4-C5-O6: 107.5
C5-O6-C7: 111.1
C4-C8-O9: 125.6
C4-C8-O10: 111.9
O9-C8-O10: 122.5